Calculated conformers of CC#C/C=C/C=C/C=C\COC (gas phase, atoms numbered as in the SMILES, hydrogens last, ±0.004 eV)

{"conformer": "1", "shape": "C4-C5-C6-C7 -179°; C6-C7-C8-C9 -179°; C8-C9-C10-O11 -121°; C9-C10-O11-C12 72°", "relative_energy_ev": 0.000}
{"conformer": "2", "shape": "C4-C5-C6-C7 179°; C6-C7-C8-C9 -179°; C8-C9-C10-O11 -134°; C9-C10-O11-C12 -178°", "relative_energy_ev": 0.015}
{"conformer": "3", "shape": "C4-C5-C6-C7 -180°; C6-C7-C8-C9 -180°; C8-C9-C10-O11 34°; C9-C10-O11-C12 67°", "relative_energy_ev": 0.031}
{"conformer": "4", "shape": "C4-C5-C6-C7 -180°; C6-C7-C8-C9 179°; C8-C9-C10-O11 132°; C9-C10-O11-C12 80°", "relative_energy_ev": 0.075}
{"conformer": "5", "shape": "C4-C5-C6-C7 179°; C6-C7-C8-C9 -31°; C8-C9-C10-O11 -151°; C9-C10-O11-C12 -180°", "relative_energy_ev": 0.112}